# Computed enthalpies of isomers (isolated molecules, 298.15 K)

## C10H11N3O (±3 kJ/mol)

isomer: relative enthalpy (kJ/mol)
N#Cc1ccc([C@@H](CCN)N=O)cc1: 229
N#Cc1ccc(C[C@@H](CN)N=O)cc1: 225
N#CCCN(C=O)Cc1ccncc1: 17
N#Cc1ccc(CN(C=O)CN)cc1: 0

## C10H10O4 (±3 kJ/mol)

CC(=O)OCOc1cccc(C=O)c1: 129
CC(=O)COc1cccc(C(=O)O)c1: 94
O=C(O)C(Cc1ccccc1)C(=O)O: 0

## C13H20ClNOS (±1.1 kJ/mol)

CC(C)(C)[C@@H]1CCC[C@]1(Cl)CSc1ncco1: 2
CC(C)(C)[C@@H]1CCC[C@@]1(Cl)CSc1ncco1: 0

## C7H7N3 (±1.9 kJ/mol)

C#Cc1ccc(CN)nn1: 314
C#Cc1nncc(N)c1C: 274
CCc1ncc(C#N)cn1: 61
Cc1ccc2[nH]cnc2n1: 0

## C12H19NO4S (±1.2 kJ/mol)

C#CNS(=O)(=O)[C@@H]1CC[C@]2(CC)OCOC[C@@H]2C1: 11
C#CNS(=O)(=O)[C@@H]1CC[C@]2(CC)OCOC[C@H]2C1: 10
C#CNS(=O)(=O)[C@@H]1CC[C@@]2(CC)OCOC[C@@H]2C1: 1
C#CNS(=O)(=O)[C@@H]1CC[C@@]2(CC)OCOC[C@H]2C1: 0

## C6H10O3 (±0.8 kJ/mol)

CC(=O)/C=C/[C@@H](O)CO: 3
CC(=O)/C=C\[C@@H](O)CO: 0